**Reaction enthalpies from bond strengths, calculated (gas phase, 298.15 K, bond dissociation enthalpies in kcal/mol, ±0.4 kcal/mol)**

C=C[SiH3] + hydrogen peroxide (OO) → C=C(O)[SiH3] + water (O): ΔH -66.6 kcal/mol
  broken: C-H in C=C[SiH3] 102.6, O-O in hydrogen peroxide (OO) 50.1
  formed: C-O in C=C(O)[SiH3] 100.7, H-O in water (O) 118.6